**Bonds broken and formed (computed, isolated molecules, 298.15 K, bond dissociation enthalpies in kcal/mol, from a machine-learned potential, ±0.5 kcal/mol)**

C#CCCSSC + CCl → CSSC + C#CCCCl
Broken: S-C in C#CCCSSC 59.9, C-Cl in CCl 83.6
Formed: S-C in CSSC 58.4, C-Cl in C#CCCCl 85.2
ΔH = 143.5 - 143.6 = -0.1 kcal/mol